## Calculated electron affinities of radicals (isolated molecules, 298.15 K, ±0.6 kcal/mol)

radical: anion | electron affinity (kcal/mol)
- COC=CC(=O)OCC[NH]: COC=CC(=O)OCC[NH-] | 23.0
- CC(=O)N[N]C1CC(Oc2ncc(Cl)cn2)C1: CC(=O)N[N-]C1CC(Oc2ncc(Cl)cn2)C1 | 29.4
- CC12CCCCCC1[C](C#N)C2: CC12CCCCCC1[C-](C#N)C2 | 31.8
- O=C(O)[C]1C2CC12: O=C(O)[C-]1C2CC12 | 32.6
- COC(=O)O[CH]C#N: COC(=O)O[CH-]C#N | 40.0
- CC(=O)OC1(O[CH]C#N)CNCSC1C=NO: CC(=O)OC1(O[CH-]C#N)CNCSC1C=NO | 44.3
- CC(=O)[N]NC1CC(Oc2ncc(Cl)cn2)C1: CC(=O)[N-]NC1CC(Oc2ncc(Cl)cn2)C1 | 45.7
- [CH2]C(=O)NNC1CC(Oc2ncc(Cl)cn2)C1: [CH2-]C(=O)NNC1CC(Oc2ncc(Cl)cn2)C1 | 45.9
- CC(=O)OC1(OCC#N)CNCSC1C=N[O]: CC(=O)OC1(OCC#N)CNCSC1C=N[O-] | 50.4
- [CH2]C(=O)c1cocc1Cc1ccccc1: [CH2-]C(=O)c1cocc1Cc1ccccc1 | 50.7
- O=C([CH]Oc1ccccc1)SCC1CO1: O=C([CH-]Oc1ccccc1)SCC1CO1 | 53.4
- COC([O])CC1CCC1: COC([O-])CC1CCC1 | 55.4
- [CH2]C(=O)OC1(OCC#N)CNCSC1C=NO: [CH2-]C(=O)OC1(OCC#N)CNCSC1C=NO | 61.1
- [NH]C(=O)c1nccc(F)n1: [NH-]C(=O)c1nccc(F)n1 | 71.5
- [C]#CCON=O: [C-]#CCON=O | 79.1
- [O]C(=O)C1C2CC21: O=C([O-])C1C2CC21 | 80.6